## Bonds broken and formed, computed (gas phase, 298.15 K, bond dissociation enthalpies in kJ/mol, machine-learned potential, ±2 kJ/mol)

C=CC=CC=CO + F → OC=CC=CF + C=C
Broken: C-C in C=CC=CC=CO 491.7, F-H in F 570.3
Formed: C-F in OC=CC=CF 521.6, C-H in C=C 462.1
ΔH = 1062.0 - 983.7 = 78.3 kJ/mol

C=CC=CC=COc1ccccc1 + [H][H] → C=C + C=CC=COc1ccccc1
Broken: C-C in C=CC=CC=COc1ccccc1 495.5, H-H in [H][H] 435.4
Formed: C-H in C=C 462.1, C-H in C=CC=COc1ccccc1 470.6
ΔH = 930.9 - 932.7 = -1.8 kJ/mol

C=CC=CC=CSC + S → CSC=CS + C=CC=C
Broken: C-C in C=CC=CC=CSC 497.3, S-H in S 380.5
Formed: C-S in CSC=CS 369.2, C-H in C=CC=C 467.6
ΔH = 877.8 - 836.8 = 41.0 kJ/mol